Conformers, computed (gas phase, atoms numbered as in the SMILES, hydrogens last, ±0.4 kJ/mol):

COC(=O)c1nc(C=O)c[nH]1

| conformer | shape | energy above the lowest (kJ/mol) |
| --- | --- | --- |
| 1 | C1-O2-C3-O4 0°; O2-C3-C5-N6 0°; N6-C7-C8-O9 -180° | 0.00 |
| 2 | C1-O2-C3-O4 0°; O2-C3-C5-N6 180°; N6-C7-C8-O9 -180° | 8.37 |
| 3 | C1-O2-C3-O4 0°; O2-C3-C5-N6 0°; N6-C7-C8-O9 0° | 13.55 |
| 4 | C1-O2-C3-O4 -180°; O2-C3-C5-N6 0°; N6-C7-C8-O9 180° | 23.07 |
| 5 | C1-O2-C3-O4 0°; O2-C3-C5-N6 180°; N6-C7-C8-O9 0° | 23.43 |

CN(C)[C@H]1CCOC[C@@H]1NS(=O)(=O)[C@H]1CCC[C@H](CCO)CC1

| conformer | shape | energy above the lowest (kJ/mol) |
| --- | --- | --- |
| 1 | C1-N2-C4-C5 82°; C8-C9-N10-S11 89°; C9-N10-S11-O12 -7°; N10-S11-C14-C15 -69°; C17-C18-C19-C20 81°; N2 on C4 equatorial; N10 on C9 equatorial | 0.00 |
| 2 | C1-N2-C4-C5 40°; C8-C9-N10-S11 157°; C9-N10-S11-O12 148°; N10-S11-C14-C15 175°; C17-C18-C19-C20 161°; N2 on C4 axial; N10 on C9 axial | 0.58 |
| 3 | C1-N2-C4-C5 76°; C8-C9-N10-S11 134°; C9-N10-S11-O12 134°; N10-S11-C14-C15 61°; C17-C18-C19-C20 -56°; N2 on C4 equatorial; N10 on C9 equatorial | 5.12 |
| 4 | C1-N2-C4-C5 81°; C8-C9-N10-S11 89°; C9-N10-S11-O12 -5°; N10-S11-C14-C15 -67°; C17-C18-C19-C20 -52°; N2 on C4 equatorial; N10 on C9 equatorial | 9.11 |
| 5 | C1-N2-C4-C5 -156°; C8-C9-N10-S11 94°; C9-N10-S11-O12 121°; N10-S11-C14-C15 -63°; C17-C18-C19-C20 175°; N2 on C4 equatorial; N10 on C9 equatorial | 21.17 |

NCN(C=O)CCF

| conformer | shape | energy above the lowest (kJ/mol) |
| --- | --- | --- |
| 1 | H9-N1-C2-N3 -56°; N1-C2-N3-C4 -94°; C2-N3-C4-O5 176°; C2-N3-C6-C7 -95°; N3-C6-C7-F8 70° | 0.00 |
| 2 | H9-N1-C2-N3 -69°; N1-C2-N3-C4 -109°; C2-N3-C4-O5 -179°; C2-N3-C6-C7 94°; N3-C6-C7-F8 -64° | 2.54 |
| 3 | H9-N1-C2-N3 163°; N1-C2-N3-C4 115°; C2-N3-C4-O5 178°; C2-N3-C6-C7 -97°; N3-C6-C7-F8 63° | 3.01 |
| 4 | H9-N1-C2-N3 -60°; N1-C2-N3-C4 -74°; C2-N3-C4-O5 1°; C2-N3-C6-C7 -77°; N3-C6-C7-F8 64° | 3.74 |

CC(=O)[C@H]1CSC[C@@H]1C#CNC(=O)N[C@H]1CCc2nccnc21

| conformer | shape | energy above the lowest (kJ/mol) |
| --- | --- | --- |
| 1 | C1-C2-C4-C5 50°; C10-N11-C12-O13 -178°; N11-C12-N14-C15 174°; C12-N14-C15-C16 82° | 0.00 |
| 2 | C1-C2-C4-C5 49°; C10-N11-C12-O13 -161°; N11-C12-N14-C15 -165°; C12-N14-C15-C16 -68° | 1.60 |
| 3 | C1-C2-C4-C5 -96°; C10-N11-C12-O13 -179°; N11-C12-N14-C15 168°; C12-N14-C15-C16 78° | 3.08 |
| 4 | C1-C2-C4-C5 132°; C10-N11-C12-O13 173°; N11-C12-N14-C15 171°; C12-N14-C15-C16 76° | 4.46 |
| 5 | C1-C2-C4-C5 -66°; C10-N11-C12-O13 -162°; N11-C12-N14-C15 -167°; C12-N14-C15-C16 -62°; hydrogen bond N14-H···O3 2.24 Å | 4.86 |

C=CCC1=CCC[C@H]1CCl

| conformer | shape | energy above the lowest (kJ/mol) |
| --- | --- | --- |
| 1 | C1-C2-C3-C4 120°; C2-C3-C4-C5 115°; C7-C8-C9-Cl10 -62° | 0.00 |
| 2 | C1-C2-C3-C4 -17°; C2-C3-C4-C5 111°; C7-C8-C9-Cl10 63° | 0.64 |
| 3 | C1-C2-C3-C4 -116°; C2-C3-C4-C5 10°; C7-C8-C9-Cl10 62° | 1.06 |
| 4 | C1-C2-C3-C4 -118°; C2-C3-C4-C5 12°; C7-C8-C9-Cl10 -70° | 1.64 |
| 5 | C1-C2-C3-C4 -125°; C2-C3-C4-C5 -102°; C7-C8-C9-Cl10 -63° | 3.52 |

SN1CCC(c2ccccc2)CC1

| conformer | shape | energy above the lowest (kJ/mol) |
| --- | --- | --- |
| 1 | H14-S1-N2-C3 -64°; C4-C5-C6-C7 -62°; S1 on N2 equatorial; C6 on C5 equatorial | 0.00 |
| 2 | H14-S1-N2-C3 117°; C4-C5-C6-C7 115°; S1 on N2 equatorial; C6 on C5 equatorial | 11.08 |
| 3 | H14-S1-N2-C3 -63°; C4-C5-C6-C7 -118° | 26.63 |